## Calculated conformers (isolated molecules, atoms numbered as in the SMILES, hydrogens last, from a machine-learned potential, ±0.4 kJ/mol)

### C=C(C)CN(C)/C=C\C(N)=O

| conformer | shape | energy above the lowest (kJ/mol) |
| --- | --- | --- |
| 1 | C1-C2-C4-N5 -126°; C2-C4-N5-C6 67°; C4-N5-C7-C8 157°; C7-C8-C9-N10 165°; C8-C9-N10-H24 -24° | 0.0 |
| 2 | C1-C2-C4-N5 127°; C2-C4-N5-C6 102°; C4-N5-C7-C8 158°; C7-C8-C9-N10 166°; C8-C9-N10-H24 -23° | 4.4 |
| 3 | C1-C2-C4-N5 6°; C2-C4-N5-C6 78°; C4-N5-C7-C8 -178°; C7-C8-C9-N10 -166°; C8-C9-N10-H24 24° | 5.1 |
| 4 | C1-C2-C4-N5 4°; C2-C4-N5-C6 81°; C4-N5-C7-C8 54°; C7-C8-C9-N10 18°; C8-C9-N10-H24 7° | 12.1 |

### O=[N+]([O-])C/C(O)=C/[C@@H]1CO1

| conformer | shape | energy above the lowest (kJ/mol) |
| --- | --- | --- |
| 1 | O1-N2-C4-C5 144°; N2-C4-C5-O6 -67°; C4-C5-O6-H13 179°; C5-C7-C8-C9 68°; hydrogen bond O6-H···O10 1.82 Å | 0.0 |
| 2 | O1-N2-C4-C5 44°; N2-C4-C5-O6 66°; C4-C5-O6-H13 -177°; C5-C7-C8-C9 65°; hydrogen bond O6-H···O10 1.82 Å | 2.2 |
| 3 | O1-N2-C4-C5 124°; N2-C4-C5-O6 62°; C4-C5-O6-H13 -26°; C5-C7-C8-C9 -153°; hydrogen bond O6-H···O3 1.97 Å | 9.8 |
| 4 | O1-N2-C4-C5 54°; N2-C4-C5-O6 -62°; C4-C5-O6-H13 29°; C5-C7-C8-C9 -147°; hydrogen bond O6-H···O1 1.95 Å | 10.2 |

### CC(=O)O[C@@H]1CO[C@@H](S)C1

| conformer | shape | energy above the lowest (kJ/mol) |
| --- | --- | --- |
| 1 | C1-C2-O4-C5 180°; C2-O4-C5-C6 -79°; O7-C8-S9-H18 -62° | 0.0 |
| 2 | C1-C2-O4-C5 -178°; C2-O4-C5-C6 -79°; O7-C8-S9-H18 -62° | 0.1 |
| 3 | C1-C2-O4-C5 179°; C2-O4-C5-C6 -171°; O7-C8-S9-H18 -60° | 0.8 |
| 4 | C1-C2-O4-C5 179°; C2-O4-C5-C6 -168°; O7-C8-S9-H18 69° | 8.5 |

### CC(=O)O[C@@H]1CO[C@H](S)C1

| conformer | shape | energy above the lowest (kJ/mol) |
| --- | --- | --- |
| 1 | C1-C2-O4-C5 180°; C2-O4-C5-C6 -70°; O7-C8-S9-H18 65° | 0.0 |
| 2 | C1-C2-O4-C5 -180°; C2-O4-C5-C6 -169°; O7-C8-S9-H18 64° | 1.9 |
| 3 | C1-C2-O4-C5 180°; C2-O4-C5-C6 -79°; O7-C8-S9-H18 -73° | 5.4 |
| 4 | C1-C2-O4-C5 -175°; C2-O4-C5-C6 -176°; O7-C8-S9-H18 157° | 12.3 |

### C1CC[C@@H]2O[C@@H]3CCC[C@@H]3C[C@@H]2C1

| conformer | shape | energy above the lowest (kJ/mol) |
| --- | --- | --- |
| 1 | differs in other angles | 0.0 |
| 2 | differs in other angles | 4.0 |
| 3 | differs in other angles | 5.3 |
| 4 | differs in other angles | 6.9 |
| 5 | differs in other angles | 8.3 |

### C1CC[C@@H]2O[C@@H]3CCC[C@@H]3C[C@H]2C1

| conformer | shape | energy above the lowest (kJ/mol) |
| --- | --- | --- |
| 1 | O5 on C4 equatorial; C11 on C12 equatorial; C3 on C4 equatorial; C7 on C6 equatorial; C9 on C10 axial; C13 on C12 equatorial | 0.0 |
| 2 | differs in other angles | 26.9 |
| 3 | differs in other angles | 27.2 |
| 4 | differs in other angles | 30.9 |